# Effects of one substituent, computed (gas phase, 298.15 K, ±0.5 kcal/mol)

## Bond dissociation enthalpy

substituent: molecule, product, bond dissociation enthalpy (kcal/mol)
methylsulfonyl: CS(=O)(=O)CC(O)CS, CS(=O)(=O)C[C](O)CS + [H], 90.4
dimethylamino: CN(C)CC(O)CS, CN(C)C[C](O)CS + [H], 92.0
benzyl: OC(CS)CCc1ccccc1, O[C](CS)CCc1ccccc1 + [H], 92.7
H: CC(O)CS, C[C](O)CS + [H], 93.4
vinyl: C=CCC(O)CS, C=CC[C](O)CS + [H], 93.5

acetamido: CC(=O)Nc1ccccc1C(C)C, CC(=O)Nc1c[c]ccc1C(C)C + [H], 112.8
aminomethyl: CC(C)c1ccccc1CN, CC(C)c1cc[c]cc1CN + [H], 112.8
vinyl: C=Cc1ccccc1C(C)C, C=Cc1c[c]ccc1C(C)C + [H], 112.8
H: CC(C)c1ccccc1, CC(C)c1cc[c]cc1 + [H], 112.9
nitro: CC(C)c1ccccc1[N+](=O)[O-], CC(C)c1cc[c]cc1[N+](=O)[O-] + [H], 113.8

## Esterification with methanol with CO

substituent: molecule, product, reaction enthalpy (kcal/mol)
methylsulfonyl: CS(=O)(=O)C(CC#N)C(=O)O, COC(=O)C(CC#N)S(C)(=O)=O + O, -6.5
acetyl: CC(=O)C(CC#N)C(=O)O, COC(=O)C(CC#N)C(C)=O + O, -5.6
ethynyl: C#CC(CC#N)C(=O)O, C#CC(CC#N)C(=O)OC + O, -5.5
aminomethyl: N#CCC(CN)C(=O)O, COC(=O)C(CN)CC#N + O, -5.2
amino: N#CCC(N)C(=O)O, COC(=O)C(N)CC#N + O, -5.1